Calculated reaction thermochemistry (isolated molecules, 298.15 K, ±0.03 eV)

reaction	reaction enthalpy (eV)	Gibbs energy of reaction (eV)
CON1CC(C(F)(F)F)CC1=O + ClCl (chlorine) = CON1CC(C(F)(F)F)C(Cl)C1=O + Cl (hydrogen chloride)	-1.061	-1.036
CON1CC(C(F)(F)F)CC1=O + ClCl (chlorine) = CON1CC(Cl)(C(F)(F)F)CC1=O + Cl (hydrogen chloride)	-1.091	-1.051
CON1CC(C(F)(F)F)CC1=O + C (methane) = CON1CC(C)CC1=O + FC(F)F (fluoroform)	0.322	0.249